Calculated effects of one substituent (gas phase, 298.15 K, machine-learned potential, ±0.6 kcal/mol):

**Addition of methanol to the carbonyl group with CO**

substituent	molecule	product	reaction enthalpy (kcal/mol)
methylsulfinyl	CS(=O)C(=O)CCC=O	COC(O)CCC(=O)S(C)=O	-15.7
dimethylamino	CN(C)C(=O)CCC=O	COC(O)CCC(=O)N(C)C	-14.0
methoxy	COC(=O)CCC=O	COC(=O)CCC(O)OC	-13.1
H	O=CCCC=O	COC(O)CCC=O	-13.0
methylsulfonyl	CS(=O)(=O)C(=O)CCC=O	COC(O)CCC(=O)S(C)(=O)=O	-12.7
fluoro	O=CCCC(=O)F	COC(O)CCC(=O)F	-12.3
bromo	O=CCCC(=O)Br	COC(O)CCC(=O)Br	-12.3
acetamido	CC(=O)NC(=O)CCC=O	COC(O)CCC(=O)NC(C)=O	-12.3
mercapto	O=CCCC(=O)S	COC(O)CCC(=O)S	-12.3
nitro	O=CCCC(=O)[N+](=O)[O-]	COC(O)CCC(=O)[N+](=O)[O-]	-12.0
trifluoromethoxy	O=CCCC(=O)OC(F)(F)F	COC(O)CCC(=O)OC(F)(F)F	-11.8
methylthio	CSC(=O)CCC=O	COC(O)CCC(=O)SC	-11.5

**Bond dissociation enthalpy**

substituent	molecule	product	bond dissociation enthalpy (kcal/mol)
ethynyl	C#CCCc1cccc(Cc2ccccc2)c1	C#C[CH]Cc1cccc(Cc2ccccc2)c1 + [H]	89.8
formyl	O=CCCc1cccc(Cc2ccccc2)c1	O=C[CH]Cc1cccc(Cc2ccccc2)c1 + [H]	90.4
dimethylamino	CN(C)CCc1cccc(Cc2ccccc2)c1	CN(C)[CH]Cc1cccc(Cc2ccccc2)c1 + [H]	91.9
acetyl	CC(=O)CCc1cccc(Cc2ccccc2)c1	CC(=O)[CH]Cc1cccc(Cc2ccccc2)c1 + [H]	92.6
mercapto	SCCc1cccc(Cc2ccccc2)c1	S[CH]Cc1cccc(Cc2ccccc2)c1 + [H]	94.1
cyano	N#CCCc1cccc(Cc2ccccc2)c1	N#C[CH]Cc1cccc(Cc2ccccc2)c1 + [H]	94.2
methoxy	COCCc1cccc(Cc2ccccc2)c1	CO[CH]Cc1cccc(Cc2ccccc2)c1 + [H]	95.4
carbamoyl	NC(=O)CCc1cccc(Cc2ccccc2)c1	NC(=O)[CH]Cc1cccc(Cc2ccccc2)c1 + [H]	97.4
chloro	ClCCc1cccc(Cc2ccccc2)c1	Cl[CH]Cc1cccc(Cc2ccccc2)c1 + [H]	98.1
cyclopropyl	c1ccc(Cc2cccc(CCC3CC3)c2)cc1	[CH](Cc1cccc(Cc2ccccc2)c1)C1CC1 + [H]	98.7
ethyl	CCCCc1cccc(Cc2ccccc2)c1	CC[CH]Cc1cccc(Cc2ccccc2)c1 + [H]	99.1
isopropyl	CC(C)CCc1cccc(Cc2ccccc2)c1	CC(C)[CH]Cc1cccc(Cc2ccccc2)c1 + [H]	99.4

**Deprotonation enthalpy**

substituent	molecule	product	deprotonation enthalpy (kcal/mol)
hydroxymethyl	O=CCNS(=O)(=O)c1cccc(CO)c1	O=C[CH-]NS(=O)(=O)c1cccc(CO)c1	329.8
acetyl	CC(=O)c1cccc(S(=O)(=O)NCC=O)c1	CC(=O)c1cccc(S(=O)(=O)N[CH-]C=O)c1	332.8
carbamoyl	NC(=O)c1cccc(S(=O)(=O)NCC=O)c1	NC(=O)c1cccc(S(=O)(=O)N[CH-]C=O)c1	332.8
formyl	O=CCNS(=O)(=O)c1cccc(C=O)c1	O=C[CH-]NS(=O)(=O)c1cccc(C=O)c1	334.1
methylsulfonyl	CS(=O)(=O)c1cccc(S(=O)(=O)NCC=O)c1	CS(=O)(=O)c1cccc(S(=O)(=O)N[CH-]C=O)c1	334.6
mercapto	O=CCNS(=O)(=O)c1cccc(S)c1	O=C[CH-]NS(=O)(=O)c1cccc(S)c1	334.8
vinyl	C=Cc1cccc(S(=O)(=O)NCC=O)c1	C=Cc1cccc(S(=O)(=O)N[CH-]C=O)c1	337.1
fluoro	O=CCNS(=O)(=O)c1cccc(F)c1	O=C[CH-]NS(=O)(=O)c1cccc(F)c1	337.2
chloro	O=CCNS(=O)(=O)c1cccc(Cl)c1	O=C[CH-]NS(=O)(=O)c1cccc(Cl)c1	337.6
dimethylamino	CN(C)c1cccc(S(=O)(=O)NCC=O)c1	CN(C)c1cccc(S(=O)(=O)N[CH-]C=O)c1	339.1
ethyl	CCc1cccc(S(=O)(=O)NCC=O)c1	CCc1cccc(S(=O)(=O)N[CH-]C=O)c1	339.3
H	O=CCNS(=O)(=O)c1ccccc1	O=C[CH-]NS(=O)(=O)c1ccccc1	340.4